# Computed conformers of CS[C@H]1CN[C@@]2(Br)CC[C@H](C)[C@H]12 (gas phase, atoms numbered as in the SMILES, hydrogens last, from a machine-learned potential, ±0.4 kJ/mol)

{"conformer": "1", "shape": "C1-S2-C3-C4 69°", "energy_above_the_lowest_kj_per_mol": 0.00}
{"conformer": "2", "shape": "C1-S2-C3-C4 -68°", "energy_above_the_lowest_kj_per_mol": 1.00}
{"conformer": "3", "shape": "C1-S2-C3-C4 173°", "energy_above_the_lowest_kj_per_mol": 1.23}
{"conformer": "4", "shape": "C1-S2-C3-C4 68°", "energy_above_the_lowest_kj_per_mol": 24.28}
{"conformer": "5", "shape": "C1-S2-C3-C4 173°", "energy_above_the_lowest_kj_per_mol": 24.81}